# Conformers (computed, gas phase, atoms numbered as in the SMILES, hydrogens last, from a machine-learned potential, ±0.4 kJ/mol)

## O=C(Nc1ncco1)[C@@H]1CCN[C@@H]2CCCCSC[C@@H]2CC1

conformer	shape	relative energy (kJ/mol)
1	O1-C2-N3-C4 -171°; C2-N3-C4-N5 -2°; O1-C2-C9-C10 24°	0.00
2	O1-C2-N3-C4 174°; C2-N3-C4-N5 10°; O1-C2-C9-C10 99°	0.88
3	O1-C2-N3-C4 -175°; C2-N3-C4-N5 0°; O1-C2-C9-C10 25°	1.78
4	O1-C2-N3-C4 3°; C2-N3-C4-N5 -13°; O1-C2-C9-C10 -100°; hydrogen bond N3-H···N12 2.10 Å	6.57

## O=C(Nc1ncco1)[C@@H]1CCN[C@H]2CCCCSC[C@@H]2CC1

conformer	shape	relative energy (kJ/mol)
1	O1-C2-N3-C4 -175°; C2-N3-C4-N5 -3°; O1-C2-C9-C10 25°	0.00
2	O1-C2-N3-C4 -175°; C2-N3-C4-N5 3°; O1-C2-C9-C10 26°	6.92
3	O1-C2-N3-C4 -178°; C2-N3-C4-N5 -178°; O1-C2-C9-C10 24°	7.02
4	O1-C2-N3-C4 -5°; C2-N3-C4-N5 -174°; O1-C2-C9-C10 91°	12.34

## O=C(Nc1ncco1)[C@@H]1CCN[C@H]2CCCCSC[C@H]2CC1

conformer	shape	relative energy (kJ/mol)
1	O1-C2-N3-C4 172°; C2-N3-C4-N5 10°; O1-C2-C9-C10 100°	0.00
2	O1-C2-N3-C4 -179°; C2-N3-C4-N5 -180°; O1-C2-C9-C10 22°	8.65
3	O1-C2-N3-C4 -7°; C2-N3-C4-N5 -168°; O1-C2-C9-C10 96°	10.04
4	O1-C2-N3-C4 8°; C2-N3-C4-N5 160°; O1-C2-C9-C10 37°	10.97
5	O1-C2-N3-C4 3°; C2-N3-C4-N5 166°; O1-C2-C9-C10 -94°	14.83

## O=C(Nc1ncco1)C1CCOCC1

conformer	shape	relative energy (kJ/mol)
1	O1-C2-N3-C4 -175°; C2-N3-C4-N5 -1°; O1-C2-C9-C10 20°; C2 on C9 equatorial	0.00
2	O1-C2-N3-C4 171°; C2-N3-C4-N5 6°; O1-C2-C9-C10 -16°; C2 on C9 axial	5.24
3	O1-C2-N3-C4 178°; C2-N3-C4-N5 176°; O1-C2-C9-C10 -19°; C2 on C9 equatorial	8.37
4	O1-C2-N3-C4 7°; C2-N3-C4-N5 163°; O1-C2-C9-C10 29°; C2 on C9 equatorial	10.97
5	O1-C2-N3-C4 173°; C2-N3-C4-N5 -179°; O1-C2-C9-C10 -15°; C2 on C9 axial	12.50